Computed conformers of N[C@H]1CC[C@H](Sc2ccccc2F)[C@H]2CCC[C@@H]2C1 (gas phase, atoms numbered as in the SMILES, hydrogens last, ±0.4 kJ/mol)

conformer: shape | energy above the lowest (kJ/mol)
1: H20-N1-C2-C3 67°; C4-C5-S6-C7 55°; C5-S6-C7-C8 -120° | 0.00
2: H20-N1-C2-C3 57°; C4-C5-S6-C7 171°; C5-S6-C7-C8 125° | 1.28
3: H20-N1-C2-C3 -174°; C4-C5-S6-C7 152°; C5-S6-C7-C8 125° | 1.46
4: H20-N1-C2-C3 56°; C4-C5-S6-C7 -67°; C5-S6-C7-C8 -92° | 1.99
5: H20-N1-C2-C3 68°; C4-C5-S6-C7 -60°; C5-S6-C7-C8 -87° | 4.18